Reaction energies, calculated (gas phase, 298.15 K, ±0.9 kcal/mol)

| reaction | type | ΔH (kcal/mol) | ΔG (kcal/mol) |
| --- | --- | --- | --- |
| CC(=O)NCSC(=O)Cc1ccc(Cl)cc1 + ClCl (chlorine) -> CC(=O)NCSC(=O)Cc1ccc(Cl)c(Cl)c1 + Cl (hydrogen chloride) | chlorination of the aromatic ring | -27.1 | -26.2 |
| CC(=O)NCSC(=O)Cc1ccc(Cl)cc1 + O[N+](=O)[O-] (nitric acid) -> CC(=O)NCSC(=O)Cc1ccc(Cl)cc1[N+](=O)[O-] + O (water) | nitration of the aromatic ring with nitric acid | -28.2 | -25.7 |
| CC(=O)NCSC(=O)Cc1ccc(Cl)cc1 + OO (hydrogen peroxide) -> CC(=O)NCS(=O)C(=O)Cc1ccc(Cl)cc1 + O (water) | oxidation of the sulfur atom with hydrogen peroxide | -41.5 | -39.7 |
| CC(=O)NCSC(=O)Cc1ccc(Cl)cc1 + ClCl (chlorine) -> CC(=O)NCSC(=O)C(Cl)c1ccc(Cl)cc1 + Cl (hydrogen chloride) | chlorination of a saturated carbon | -25.1 | -24.5 |